Electron affinities of radicals (computed, gas phase, 298.15 K, ±0.02 eV)

radical: anion | electron affinity (eV)
[C]#CC1CC(C)CO1: [C-]#CC1CC(C)CO1 | 3.105
COC1CCN([NH])C1: COC1CCN([NH-])C1 | 0.237
O=C1C=C(F)C=C[N]1: O=c1cc(F)cc[n-]1 | 3.012
COC(=O)[C]1CN1: COC(=O)[C-]1CN1 | 1.420
COC(=O)C1C[N]1: COC(=O)C1C[N-]1 | 1.352
C=CC=CC[O]: C=CC=CC[O-] | 2.114